Computed positions (Å), displacements from the relaxed shape (Å), forces (eV/Å, ±0.009) and work on the way back, half of force times distance (eV), distorted molecules. Atoms in the order of the SMILES, hydrogens last

CC(=O)N/C=N/C(=O)CCN

22
positions, displacements, forces, work
C -3.68 -3.00 -0.14 0.01 0.00 -0.01 -1.32 -0.49 0.34 0.01
C -2.44 -2.52 0.44 -0.03 -0.02 -0.03 3.90 0.00 3.70 0.11
O -1.87 -2.99 1.45 0.01 -0.01 0.01 -1.88 0.71 -2.51 0.03
N -1.84 -1.40 -0.17 0.02 0.01 0.03 -3.07 -0.45 -2.58 0.07
C -0.67 -0.83 0.14 0.01 0.00 -0.03 0.94 0.16 1.43 0.02
N -0.24 0.20 -0.46 0.00 0.00 0.00 0.16 0.23 -0.01 0.00
C 1.03 0.65 0.01 0.01 -0.01 0.03 -0.01 0.23 -1.10 0.02
O 1.88 -0.10 0.43 0.01 -0.04 -0.03 -0.04 0.33 0.27 0.01
C 1.24 2.15 -0.27 0.03 0.01 -0.03 -1.19 -0.93 1.90 0.05
C 2.54 2.65 0.24 -0.02 0.01 0.00 1.27 -0.23 0.46 0.01
N 3.62 2.09 -0.58 -0.01 0.00 0.00 0.12 1.17 0.15 0.00
H -4.40 -2.19 -0.26 0.00 0.00 0.02 0.07 -0.02 -0.11 0.00
H -3.49 -3.44 -1.11 -0.01 0.01 0.00 -0.02 -0.16 -0.30 0.00
H -4.12 -3.75 0.54 0.00 0.00 0.02 0.29 0.29 -0.45 0.00
H -2.37 -1.06 -1.00 -0.04 -0.05 -0.01 1.12 -0.15 1.21 0.02
H -0.18 -1.28 1.02 -0.01 0.02 0.01 -0.07 0.03 -0.39 0.00
H 0.40 2.67 0.24 0.01 0.02 -0.01 0.20 -0.16 -0.20 0.00
H 1.09 2.30 -1.31 -0.01 -0.02 0.00 0.08 0.15 -0.96 0.00
H 2.69 2.41 1.34 0.03 0.00 0.03 -0.41 0.25 -0.96 0.02
H 2.57 3.74 0.13 0.00 0.01 -0.01 0.05 -0.07 0.06 0.00
H 3.73 1.12 -0.38 0.00 0.02 -0.02 0.12 -0.42 0.19 0.01
H 4.49 2.57 -0.35 -0.02 0.04 0.00 -0.30 -0.44 -0.15 0.01

Sum of the work: 0.40 eV. Energy above the relaxed shape: 0.40 eV

O=S(=O)(O)OC/C=C\CCl

17
positions, displacements, forces, work
O 3.28 -0.21 -1.32 0.00 -0.06 0.03 2.41 0.14 -0.78 0.02
S 1.99 0.09 -0.94 0.03 0.00 0.00 -3.44 -0.08 -0.99 0.05
O 1.03 0.79 -1.75 -0.01 -0.06 -0.03 1.19 0.00 0.54 0.01
O 2.02 0.73 0.46 0.00 0.00 -0.02 -1.87 2.33 0.85 0.01
O 1.38 -1.30 -0.66 0.04 0.03 0.01 -1.67 -1.13 0.40 0.05
C -0.14 -1.45 -0.60 -0.04 -0.01 -0.02 1.77 1.09 2.27 0.06
C -0.64 -1.13 0.85 -0.05 -0.02 0.05 1.38 -0.69 -2.70 0.10
C -1.22 0.00 1.20 0.04 0.02 0.05 -1.40 0.67 -0.91 0.04
C -1.60 1.12 0.29 0.00 -0.01 0.02 0.05 0.01 -1.72 0.02
Cl -0.63 2.54 0.86 0.00 -0.02 0.06 -0.02 0.04 -0.23 0.01
H 1.20 1.37 0.50 -0.07 0.03 -0.10 1.95 -1.37 0.15 0.10
H -0.50 -0.82 -1.38 0.05 0.00 -0.03 -0.50 0.27 -0.33 0.01
H -0.23 -2.48 -0.81 0.06 0.01 0.00 -0.36 -1.03 -0.29 0.02
H -0.34 -1.86 1.57 0.02 -0.02 0.01 -0.10 -0.28 0.40 0.00
H -1.58 0.12 2.18 -0.03 0.02 -0.01 -0.10 0.15 1.44 0.00
H -1.31 0.93 -0.79 0.04 -0.04 -0.01 -0.20 0.41 1.45 0.02
H -2.66 1.46 0.28 -0.02 0.03 -0.08 0.89 -0.54 0.44 0.03

Sum of the work: 0.54 eV. Energy above the relaxed shape: 0.59 eV

C=C[C@@H](Cl)OC/C=C\c1ccc(C#N)cc1

28
positions, displacements, forces, work
C 2.43 2.85 -0.39 0.00 -0.08 0.12 -1.57 4.45 -0.21 0.19
C 1.15 3.44 -0.61 -0.06 -0.01 0.01 7.77 -2.82 2.02 0.21
C 0.14 2.66 -1.03 0.09 -0.04 0.16 -5.06 -3.82 -5.34 0.58
Cl -0.50 3.71 -2.55 0.14 0.02 0.02 -0.36 -0.01 0.50 0.02
O 0.36 1.41 -1.65 -0.07 -0.05 -0.03 5.71 4.25 1.97 0.34
C -0.62 0.61 -1.93 0.05 0.02 -0.02 -4.33 -3.82 3.78 0.18
C -0.09 -0.76 -2.28 0.04 -0.02 0.03 -1.65 4.52 0.31 0.07
C -0.04 -1.76 -1.51 -0.08 0.02 -0.03 1.15 -4.36 4.70 0.16
C -0.21 -1.78 0.05 0.00 0.03 0.08 -1.55 -2.08 -3.59 0.17
C -0.01 -0.71 0.92 -0.11 0.02 0.12 6.29 4.71 -27.37 1.94
C -0.13 -0.77 2.03 0.02 0.01 -0.14 -3.01 1.44 27.29 1.93
C -0.72 -1.87 2.62 0.00 0.06 -0.10 -1.37 -4.78 1.27 0.21
C -1.00 -2.04 4.05 -0.01 -0.05 -0.07 -0.65 0.74 3.19 0.13
N -1.28 -2.11 5.22 -0.07 -0.07 -0.04 1.07 0.09 -4.31 -0.05
C -1.02 -3.08 1.83 0.00 -0.05 -0.07 -0.82 1.08 4.86 0.20
C -0.80 -2.99 0.52 -0.04 -0.03 -0.03 1.78 3.10 -0.45 0.08
H 3.23 3.59 -0.04 0.00 0.08 0.04 -1.09 -1.43 -0.42 0.07
H 2.71 1.93 -0.82 0.07 0.00 0.03 -0.04 -0.83 0.07 0.00
H 0.90 4.39 -0.37 -0.09 -0.07 -0.07 -0.33 2.69 0.95 0.11
H -0.74 2.53 -0.46 0.05 -0.12 0.03 -0.89 0.44 0.92 0.03
H -1.37 0.50 -0.98 -0.06 -0.01 0.05 1.44 0.04 -1.67 0.09
H -1.28 0.92 -2.66 -0.03 -0.10 0.07 -1.10 1.05 -2.11 0.11
H 0.01 -0.84 -3.27 -0.11 0.04 0.08 0.81 -0.80 -3.75 0.21
H 0.26 -2.76 -1.93 -0.12 -0.04 -0.02 -0.37 0.94 0.50 0.00
H 0.60 0.27 0.30 0.02 0.12 -0.08 -2.00 -2.82 2.11 0.27
H 0.09 0.07 2.84 -0.01 0.02 0.04 -0.22 -1.54 -2.04 0.06
H -1.47 -4.00 2.38 -0.01 -0.09 0.04 0.82 1.70 -1.08 0.10
H -1.00 -3.78 -0.07 -0.02 0.03 0.01 -0.44 -2.11 -2.10 0.04

Sum of the work: 7.45 eV. Energy above the relaxed shape: 6.74 eV